## Bond strengths of CC(=O)N(F)C(=O)O, calculated (isolated molecules, 298.15 K, ±1.9 kJ/mol)

bond: radicals formed | bond dissociation enthalpy (kJ/mol)
F-N: CC(=O)[N]C(=O)O + [F] (fluorine atom) | 310
C-N: C[C]=O (acetyl radical) + O=C(O)[N]F | 348
C-N: CC(=O)[N]F + O=[C]O | 352
C-C: [CH3] (methyl radical) + O=[C]N(F)C(=O)O | 387
C-H: [CH2]C(=O)N(F)C(=O)O + [H] (hydrogen atom) | 414
C-O: CC(=O)N(F)[C]=O + [OH] (hydroxyl radical) | 453
O-H: CC(=O)N(F)C([O])=O + [H] (hydrogen atom) | 482